# Conformers of O=C(Cc1ccc(Cl)cc1)/N=C\CO, calculated (isolated molecules, atoms numbered as in the SMILES, hydrogens last, ±0.1 kcal/mol)

conformer	shape	energy above the lowest (kcal/mol)
1	O1-C2-C3-C4 153°; C2-C3-C4-C5 -83°; O1-C2-N11-C12 -79°; N11-C12-C13-O14 -2°; C12-C13-O14-H24 64°; hydrogen bond O14-H···O1 2.21 Å	0.00
2	O1-C2-C3-C4 23°; C2-C3-C4-C5 -87°; O1-C2-N11-C12 -75°; N11-C12-C13-O14 -12°; C12-C13-O14-H24 73°; hydrogen bond O14-H···O1 2.23 Å	0.70
3	O1-C2-C3-C4 24°; C2-C3-C4-C5 -81°; O1-C2-N11-C12 -76°; N11-C12-C13-O14 -13°; C12-C13-O14-H24 75°; hydrogen bond O14-H···O1 2.25 Å	0.73
4	O1-C2-C3-C4 -102°; C2-C3-C4-C5 -94°; O1-C2-N11-C12 63°; N11-C12-C13-O14 -84°; C12-C13-O14-H24 63°; hydrogen bond O14-H···O1 2.11 Å	1.09